Bond dissociation enthalpies of COC(O)(CC(F)(F)F)c1ccc(C)cc1, calculated (isolated molecules, 298.15 K, ±0.03 eV):

bond: radicals formed, bond dissociation enthalpy (eV)
C-F: COC(O)(C[C](F)F)c1ccc(C)cc1 + [F], 5.474
C-H: COC(O)(CC(F)(F)F)c1[c]cc(C)cc1 + [H], 4.892
C-H: COC(O)(CC(F)(F)F)c1c[c]c(C)cc1 + [H], 4.882
O-H: COC([O])(CC(F)(F)F)c1ccc(C)cc1 + [H], 4.711
C-C: COC(O)(CC(F)(F)F)c1cc[c]cc1 + [CH3], 4.493
C-H: COC(O)([CH]C(F)(F)F)c1ccc(C)cc1 + [H], 4.481
C-C: CO[C](O)CC(F)(F)F + Cc1cc[c]cc1, 4.371
C-C: [CH2]C(O)(OC)c1ccc(C)cc1 + F[C](F)F, 4.347
C-H: [CH2]OC(O)(CC(F)(F)F)c1ccc(C)cc1 + [H], 4.240
C-O: CO[C](CC(F)(F)F)c1ccc(C)cc1 + [OH], 3.944
C-H: [CH2]c1ccc(C(O)(CC(F)(F)F)OC)cc1 + [H], 3.885
C-O: [CH3] + Cc1ccc(C([O])(O)CC(F)(F)F)cc1, 3.733
C-C: CO[C](O)c1ccc(C)cc1 + [CH2]C(F)(F)F, 3.509
C-O: C[O] + Cc1ccc([C](O)CC(F)(F)F)cc1, 3.394